**Computed conformers (gas phase, atoms numbered as in the SMILES, hydrogens last, ±0.004 eV)**

FC#C[C@@H]1CC[C@](S)(OCc2nccs2)OC[C@@H]1C(F)(F)F

| conformer | shape | energy above the lowest (eV) |
| --- | --- | --- |
| 1 | C6-C7-S8-H28 -62°; C6-C7-O9-C10 179°; C7-O9-C10-C11 147°; O9-C10-C11-N12 162°; C17-C18-C19-F20 -50° | 0.000 |
| 2 | C6-C7-S8-H28 -64°; C6-C7-O9-C10 178°; C7-O9-C10-C11 -113°; O9-C10-C11-N12 172°; C17-C18-C19-F20 -172° | 0.017 |
| 3 | C6-C7-S8-H28 169°; C6-C7-O9-C10 54°; C7-O9-C10-C11 160°; O9-C10-C11-N12 156°; C17-C18-C19-F20 -172° | 0.126 |

CC(C)[C@@H]1C[C@@H](C#N)CC[C@@H]1Cl

| conformer | shape | energy above the lowest (eV) |
| --- | --- | --- |
| 1 | C1-C2-C4-C5 -62°; C2 on C4 equatorial; C7 on C6 axial; Cl12 on C11 axial | 0.000 |
| 2 | C1-C2-C4-C5 37°; C2 on C4 equatorial; C7 on C6 axial; Cl12 on C11 axial | 0.092 |
| 3 | C1-C2-C4-C5 180° | 0.270 |
| 4 | C1-C2-C4-C5 -55°; C2 on C4 axial; C7 on C6 equatorial; Cl12 on C11 equatorial | 0.291 |
| 5 | C1-C2-C4-C5 -62° | 0.311 |

CC(C)[C@@H]1C[C@@H](C#N)CC[C@H]1Cl

| conformer | shape | energy above the lowest (eV) |
| --- | --- | --- |
| 1 | C1-C2-C4-C5 64°; C2 on C4 equatorial; C7 on C6 axial; Cl12 on C11 equatorial | 0.000 |
| 2 | C1-C2-C4-C5 -55°; C2 on C4 axial; C7 on C6 equatorial; Cl12 on C11 axial | 0.065 |
| 3 | C1-C2-C4-C5 -149°; C2 on C4 equatorial; C7 on C6 axial; Cl12 on C11 equatorial | 0.084 |
| 4 | C1-C2-C4-C5 51°; C2 on C4 axial; C7 on C6 equatorial; Cl12 on C11 axial | 0.196 |
| 5 | C1-C2-C4-C5 -156°; C2 on C4 axial; C7 on C6 equatorial; Cl12 on C11 axial | 0.207 |

N#Cc1cccc(S(=O)(=O)[C@@H]2C[C@@H]3OCC[C@@H]3S2)c1

| conformer | shape | energy above the lowest (eV) |
| --- | --- | --- |
| 1 | C6-C7-S8-O9 -21°; C7-S8-C11-C12 75° | 0.000 |
| 2 | C6-C7-S8-O9 153°; C7-S8-C11-C12 74° | 0.002 |
| 3 | C6-C7-S8-O9 152°; C7-S8-C11-C12 -45° | 0.053 |
| 4 | C6-C7-S8-O9 27°; C7-S8-C11-C12 -166° | 0.056 |
| 5 | C6-C7-S8-O9 -154°; C7-S8-C11-C12 -174° | 0.070 |